Electron affinities of radicals, computed (isolated molecules, 298.15 K, ±0.02 eV)

radical	anion	electron affinity (eV)
[NH]CCOc1cccc(O)c1	[NH-]CCOc1cccc(O)c1	1.095
C[CH]C(=O)OC	C[CH-]C(=O)OC	1.432
NCCOc1cccc([O])c1	NCCOc1cccc([O-])c1	2.337